Relaxed molecules, computed positions (Å). Atoms in the order of the SMILES, hydrogens last

29
C11H14O3S
C -0.142 -1.599 -1.587
S 0.391 -0.429 -2.791
O -0.403 -0.599 -3.970
O 1.828 -0.508 -2.901
C -0.052 1.149 -2.136
C 0.487 1.812 -1.112
C 1.567 1.461 -0.130
O 2.174 0.208 -0.291
C 1.007 1.503 1.302
C -0.027 0.440 1.547
C -1.377 0.679 1.290
C -2.325 -0.324 1.461
C -1.933 -1.584 1.902
C -0.591 -1.830 2.173
C 0.353 -0.826 1.996
H 0.044 -2.577 -2.027
H -1.202 -1.452 -1.406
H 0.436 -1.455 -0.678
H -0.851 1.589 -2.719
H 0.071 2.800 -0.932
H 2.314 2.264 -0.206
H 2.396 0.063 -1.222
H 0.589 2.494 1.487
H 1.853 1.368 1.976
H -1.691 1.660 0.955
H -3.367 -0.120 1.259
H -2.669 -2.363 2.041
H -0.280 -2.804 2.524
H 1.398 -1.023 2.195

Bonds of each atom but hydrogen, with their lengths:
C1: S2 1.761, H16 1.088, H17 1.085, H18 1.087
S2: C1 1.761, O3 1.432, O4 1.443, C5 1.765
O3: S2 1.432
O4: S2 1.443
C5: S2 1.765, C6 1.334, H19 1.083
C6: C5 1.334, C7 1.501, H20 1.087
C7: C6 1.501, O8 1.402, C9 1.538, H21 1.099
O8: C7 1.402, H22 0.968
C9: C7 1.538, C10 1.503, H23 1.091, H24 1.090
C10: C9 1.503, C11 1.395, C15 1.396
C11: C10 1.395, C12 1.391, H25 1.083
C12: C11 1.391, C13 1.391, H26 1.081
C13: C12 1.391, C14 1.391, H27 1.081
C14: C13 1.391, C15 1.389, H28 1.081
C15: C10 1.396, C14 1.389, H29 1.082

Double bonds: S2=O3, S2=O4, C5=C6
Aromatic bonds: C10:C11, C10:C15, C11:C12, C12:C13, C13:C14, C14:C15

SMILES: CS(=O)(=O)/C=C\[C@H](O)Cc1ccccc1

---

23
C9H13F
C 0.568 -1.827 -1.854
C 0.640 -1.655 -0.533
C -0.212 -2.433 0.426
C 1.562 -0.679 0.105
C 2.059 0.539 -0.596
C 1.050 0.695 0.521
C -0.323 1.096 0.190
C -1.089 1.866 0.965
C -2.483 2.232 0.603
F -2.597 3.615 0.457
H -0.118 -2.544 -2.285
H 1.196 -1.267 -2.532
H -0.848 -3.147 -0.092
H 0.411 -2.977 1.139
H -0.842 -1.755 1.006
H 2.237 -1.122 0.829
H 1.697 0.726 -1.597
H 3.070 0.865 -0.408
H 1.426 1.071 1.463
H -0.724 0.725 -0.748
H -0.708 2.255 1.902
H -3.193 1.945 1.379
H -2.776 1.774 -0.341

Bonds of each atom but hydrogen, with their lengths:
C1: C2 1.334, H11 1.082, H12 1.081
C2: C1 1.334, C3 1.500, C4 1.487
C3: C2 1.500, H13 1.087, H14 1.092, H15 1.092
C4: C2 1.487, C5 1.491, C6 1.524, H16 1.084
C5: C4 1.491, C6 1.513, H17 1.081, H18 1.079
C6: C4 1.524, C5 1.513, C7 1.468, H19 1.082
C7: C6 1.468, C8 1.334, H20 1.085
C8: C7 1.334, C9 1.486, H21 1.084
C9: C8 1.486, F10 1.395, H22 1.090, H23 1.089
F10: C9 1.395

Double bonds: C1=C2, C7=C8

SMILES: C=C(C)[C@H]1C[C@H]1/C=C/CF